## Computed bond lengths and angles (gas phase, atoms numbered as in the SMILES, hydrogens last)

### CC(=O)Nc1ncc(C(C)(C)C)nn1

bond	length (Å)
C1-C2	1.498
C2=O3	1.212
C2-N4	1.393
N4-C5	1.378
C5:N6	1.343
N6:C7	1.318
C7:C8	1.402
C8-C9	1.517
C9-C10	1.526
C9-C11	1.531
C9-C12	1.531
C8:N13	1.330
N13:N14	1.329
N14:C5	1.331

angle	value (degrees)
C1-C2-O3	123.0
C1-C2-N4	119.6
O3-C2-N4	117.4
C2-N4-C5	133.1
N4-C5-N6	113.9
N4-C5-N14	120.0
N6-C5-N14	126.1
C5-N6-C7	114.9
N6-C7-C8	121.8
C7-C8-C9	124.6
C7-C8-N13	119.1
C9-C8-N13	116.3
C8-C9-C10	111.4
C8-C9-C11	108.6

### CC(=O)Nc1ncc(CN)[nH]1

bond	length (Å)
C1-C2	1.506
C2=O3	1.220
C2-N4	1.363
N4-C5	1.390
C5:N6	1.308
N6:C7	1.383
C7:C8	1.366
C8-C9	1.486
C9-N10	1.464
C8:N11	1.381
N11:C5	1.349

angle	value (degrees)
C1-C2-O3	122.2
C1-C2-N4	115.4
O3-C2-N4	122.4
C2-N4-C5	125.4
N4-C5-N6	122.9
N4-C5-N11	123.6
N6-C5-N11	113.5
C5-N6-C7	103.9
N6-C7-C8	111.0
C7-C8-C9	133.0
C7-C8-N11	105.2
C9-C8-N11	121.8
C8-C9-N10	110.0
C8-N11-C5	106.4

### CC(=O)Nc1ncc(Cl)c2ncnc(OCS)c12

bond	length (Å)
C1-C2	1.497
C2=O3	1.213
C2-N4	1.397
N4-C5	1.377
C5:N6	1.315
N6:C7	1.348
C7:C8	1.368
C8-Cl9	1.716
C8:C10	1.415
C10:N11	1.360
N11:C12	1.304
C12:N13	1.354
N13:C14	1.307
C14-O15	1.339
O15-C16	1.438
C16-S17	1.792
C14:C18	1.428
C18:C5	1.439
C18:C10	1.414

angle	value (degrees)
C1-C2-O3	122.5
C1-C2-N4	120.7
O3-C2-N4	116.8
C2-N4-C5	132.2
N4-C5-N6	118.9
N4-C5-C18	119.4
N6-C5-C18	121.7
C5-N6-C7	119.3
N6-C7-C8	124.1
C7-C8-Cl9	120.5
C7-C8-C10	118.7
Cl9-C8-C10	120.9
C8-C10-N11	119.6
C8-C10-C18	117.9